## Acidities, calculated (gas phase, 298.15 K, from a machine-learned potential, ±0.5 kcal/mol)

### CC(=O)c1coc(C)n1

| ion formed | atom | deprotonation enthalpy (kcal/mol) |
| --- | --- | --- |
| [CH2-]C(=O)c1coc(C)n1 | C | 363.7 |

### O=CC(CO)CC(=O)O

| ion formed | atom | deprotonation enthalpy (kcal/mol) |
| --- | --- | --- |
| O=CC(CO)CC(=O)[O-] | O | 330.1 |
| O=C[C-](CO)CC(=O)O | C | 337.1 |
| O=CC([CH-]C(=O)O)CO | C | 352.0 |